## Tautomers (computed, gas phase, 298.15 K, from a machine-learned potential, ±0.4 kcal/mol)

tautomer A,tautomer B,ΔH (A to B) (kcal/mol),ΔG (A to B) (kcal/mol),B at equilibrium (%)
COCCCC=[N+]([O-])O,COCCCC[N+](=O)[O-],-11.8,-11.3,>99